## Computed reaction enthalpies from bond strengths (isolated molecules, 298.15 K, bond dissociation enthalpies in kJ/mol, ±2 kJ/mol)

CCc1ccc(OC(C)=O)o1 + bromine, BrBr → hydrogen bromide, Br + CC(=O)Oc1ccc(C(C)Br)o1; broken H-C in CCc1ccc(OC(C)=O)o1 351.3, Br-Br in bromine, BrBr 192.5; formed H-Br in hydrogen bromide, Br 364.7, C-Br in CC(=O)Oc1ccc(C(C)Br)o1 228.2; ΔH 543.8 - 592.9 = -49.1 kJ/mol